**Calculated enthalpies of isomers (gas phase, 298.15 K)**

C13H16ClN5O2S3 (±0.015 eV):

isomer: ΔH relative to the lowest isomer listed (eV)
N[C@@H]1C[C@H](NS(=O)(=O)c2ccccn2)CC[C@H]1Sc1nnsc1Cl: 0.000
N[C@@H]1C[C@H](NS(=O)(=O)c2ccccn2)CC[C@@H]1Sc1nnsc1Cl: 0.064
N[C@@H]1C[C@@H](NS(=O)(=O)c2ccccn2)CC[C@H]1Sc1nnsc1Cl: 0.119
N[C@@H]1C[C@@H](NS(=O)(=O)c2ccccn2)CC[C@@H]1Sc1nnsc1Cl: 0.122

C6H9NO4 (±0.009 eV):

CC(=O)[C@@H]1C[C@H]([N+](=O)[O-])CO1: 0.000
CC(=O)[C@@H]1C[C@@H]([N+](=O)[O-])CO1: 0.036

C9H12FNO2 (±0.02 eV):

O=C1NC(=O)[C@@H](C2CCC2)[C@@H]1CF: 0.000
CC(=O)Nc1cc(C(C)C)c(F)o1: 0.472
Nc1ccc(COCOCF)cc1: 0.761